## Geometry and vibrations, computed (gas phase, Å, at the energy minimum)

### O[C@H]1N[C@@H]1[C@@H]1CO1, C4H7NO2

14
C4H7NO2
N -0.848 1.084 0.179
H 1.528 -1.453 -0.080
H -1.381 0.583 -0.526
H -0.773 1.846 2.378
H 1.245 1.020 0.704
H 0.217 0.233 -2.340
C 0.425 0.373 0.421
O -0.737 0.907 2.576
C -0.710 0.253 1.356
H 1.215 -1.296 -2.567
O -0.325 -1.411 -1.103
H -1.247 -0.685 1.386
C 0.608 -0.683 -1.915
C 0.781 -0.769 -0.467

Vibrational wavenumbers, cm⁻¹: 94, 175, 206, 231, 337, 424, 526, 625, 776, 852, 891, 917, 938, 1014, 1071, 1081, 1107, 1129, 1162, 1168, 1183, 1230, 1273, 1301, 1326, 1381, 1437, 1486, 1534, 3116, 3143, 3162, 3180, 3215, 3493, 3826
Zero-point energy: 71.5 kcal/mol
Entropy at 298.15 K (vibrations below 60 cm^-1 counted as 60): 340.5 J/(mol K)
Rotational constants (GHz): 8.164, 1.606, 1.584

### C#Cc1cc(C#N)nc(OC)c1, C9H6N2O

18
C9H6N2O
C -0.020 1.578 -0.084
C 0.084 2.969 -0.398
H 0.240 5.179 -0.880
N -1.731 -1.006 3.604
N -0.223 -1.145 0.536
C 0.312 -0.734 -0.596
H -0.964 1.880 1.848
C -0.665 -0.191 1.377
C 0.654 -3.006 -1.097
C 0.439 0.616 -0.963
H 1.076 -3.563 -1.926
C -0.593 1.164 1.132
C -1.252 -0.659 2.610
H 0.886 0.877 -1.910
H 1.208 -3.198 -0.182
C 0.166 4.144 -0.653
H -0.388 -3.273 -0.944
O 0.771 -1.632 -1.475

Vibrational wavenumbers, cm⁻¹: 85, 109, 119, 138, 166, 184, 243, 260, 354, 410, 410, 464, 486, 504, 574, 636, 660, 668, 675, 676, 746, 887, 900, 934, 977, 1000, 1087, 1157, 1185, 1222, 1226, 1285, 1394, 1428, 1460, 1496, 1498, 1509, 1595, 1649, 2175, 2288, 3062, 3144, 3179, 3227, 3230, 3460
Zero-point energy: 80.4 kcal/mol
Entropy at 298.15 K (vibrations below 60 cm^-1 counted as 60): 426.6 J/(mol K)
Rotational constants (GHz): 1.096, 0.802, 0.464